Computed positions (bohr), relaxed positions (bohr), forces (hartree/bohr, ±0.00018) and work on the way back, half of force times distance (hartree), distorted molecules. Atoms in the order of the SMILES, hydrogens last

C=C/C=C(/Oc1ccccc1)C(=O)C1CC1

{"atoms": ["C", "C", "C", "C", "O", "C", "C", "C", "C", "C", "C", "C", "O", "C", "C", "C", "H", "H", "H", "H", "H", "H", "H", "H", "H", "H", "H", "H", "H", "H"],
 "positions": [[-2.42, -2.065, -8.713], [-1.223, -1.036, -6.732], [-1.347, -2.176, -4.245], [-0.221, -1.337, -2.129], [-0.351, -2.838, 0.002], [-1.258, -1.709, 2.165], [-0.612, -2.862, 4.436], [-1.473, -1.837, 6.69], [-2.967, 0.331, 6.683], [-3.605, 1.455, 4.4], [-2.766, 0.44, 2.12], [1.406, 0.966, -1.936], [1.084, 2.77, -3.327], [3.415, 0.938, 0.015], [5.647, 2.664, -0.421], [3.739, 3.361, 1.515], [-3.522, -3.775, -8.516], [-2.324, -1.211, -10.564], [-0.154, 0.689, -6.942], [-2.269, -3.719, -4.094], [0.557, -4.536, 4.401], [-0.97, -2.729, 8.456], [-3.626, 1.131, 8.442], [-4.775, 3.127, 4.372], [-3.289, 1.303, 0.345], [3.731, -0.819, 0.997], [7.463, 1.975, 0.201], [5.619, 3.706, -2.173], [4.204, 3.153, 3.489], [2.431, 4.855, 1.046]],
 "relaxed_positions": [[-2.42, -2.065, -8.713], [-1.223, -1.036, -6.732], [-1.347, -2.176, -4.245], [-0.221, -1.337, -2.129], [-0.351, -2.838, 0.002], [-1.258, -1.709, 2.165], [-0.612, -2.862, 4.436], [-1.473, -1.837, 6.69], [-2.967, 0.331, 6.683], [-3.605, 1.455, 4.4], [-2.766, 0.44, 2.12], [1.406, 0.966, -1.936], [1.084, 2.77, -3.327], [3.415, 0.938, 0.015], [5.647, 2.664, -0.421], [3.739, 3.361, 1.515], [-3.522, -3.775, -8.516], [-2.324, -1.211, -10.564], [-0.154, 0.689, -6.942], [-2.395, -3.929, -4.073], [0.557, -4.536, 4.401], [-0.97, -2.729, 8.456], [-3.626, 1.131, 8.442], [-4.775, 3.127, 4.372], [-3.289, 1.303, 0.345], [3.731, -0.819, 0.997], [7.463, 1.975, 0.201], [5.619, 3.706, -2.173], [4.204, 3.153, 3.489], [2.431, 4.855, 1.046]],
 "forces": [[0.0, 0.0, 0.0001], [0.0016, 0.0025, 0.0007], [0.0633, 0.1048, -0.0099], [0.0014, 0.0031, -0.0006], [-0.0003, -0.0002, -0.0003], [0.0, 0.0002, -0.0008], [0.0003, -0.0003, 0.0006], [-0.0004, 0.0004, -0.0004], [0.0002, 0.0, 0.0003], [0.0004, -0.0007, -0.0003], [-0.0001, -0.0001, 0.0005], [-0.0001, -0.0004, 0.0009], [-0.0001, 0.0002, -0.0003], [0.0004, 0.0001, 0.0004], [0.0002, -0.0001, 0.0005], [0.0001, -0.0004, -0.0001], [-0.0002, -0.0002, -0.0001], [-0.0001, -0.0002, 0.0001], [-0.0003, -0.0003, -0.0006], [-0.0657, -0.1093, 0.0103], [-0.0001, 0.0001, -0.0001], [0.0, -0.0001, 0.0002], [0.0, -0.0001, -0.0001], [-0.0003, 0.0005, 0.0], [0.0, 0.0001, -0.0002], [0.0, 0.0002, -0.0001], [-0.0004, 0.0001, -0.0001], [0.0, 0.0001, -0.0003], [0.0, 0.0, -0.0001], [0.0, 0.0001, 0.0]],
 "work": [[0.0], [0.0], [0.0], [0.0], [0.0], [0.0], [0.0], [0.0], [0.0], [0.0], [0.0], [0.0], [0.0], [0.0], [0.0], [0.0], [0.0], [0.0], [0.0], [0.0157], [0.0], [0.0], [0.0], [0.0], [0.0], [0.0], [0.0], [0.0], [0.0], [0.0]]}

Sum of the work: 0.0157 hartree. Energy above the relaxed shape: 0.0138 hartree

O=C(O)[C@@H](CB(O)O)C1CCC1

{"atoms": ["O", "C", "O", "C", "C", "B", "O", "O", "C", "C", "C", "C", "H", "H", "H", "H", "H", "H", "H", "H", "H", "H", "H", "H", "H"],
 "positions": [[-5.283, 0.333, 1.065], [-3.616, -0.132, -0.976], [-4.328, -2.17, -2.164], [-0.931, 0.437, -1.307], [-0.558, 3.105, -0.253], [-1.33, 3.824, 2.427], [-0.433, 2.159, 4.603], [-2.943, 5.73, 2.993], [1.021, -1.3, -0.142], [4.016, -0.78, -0.259], [4.422, -3.957, -0.74], [1.257, -3.965, -0.896], [-5.894, -3.099, -1.653], [-0.4, 0.407, -3.621], [1.509, 3.556, -0.199], [-1.594, 4.713, -1.784], [-1.035, 3.063, 6.342], [-3.86, 6.541, 1.817], [0.245, -1.417, 2.356], [4.539, 0.3, 1.2], [4.099, -0.177, -1.998], [5.523, -4.451, -2.194], [4.692, -4.415, 0.987], [1.191, -4.0, -3.311], [0.282, -5.209, -0.082]],
 "relaxed_positions": [[-5.053, 0.605, 0.633], [-3.597, -0.341, -0.844], [-4.211, -2.389, -2.229], [-0.936, 0.549, -1.319], [-0.641, 3.271, -0.387], [-1.462, 3.768, 2.445], [-0.452, 2.32, 4.327], [-2.964, 5.742, 3.167], [0.922, -1.279, -0.079], [3.769, -0.774, -0.472], [4.163, -3.662, -0.602], [1.328, -3.931, -1.234], [-5.908, -2.845, -1.738], [-0.611, 0.453, -3.358], [1.347, 3.802, -0.593], [-1.696, 4.522, -1.646], [-1.088, 2.833, 5.947], [-3.717, 6.609, 1.771], [0.522, -1.423, 1.936], [4.761, 0.289, 0.98], [4.107, 0.102, -2.31], [5.524, -4.384, -1.961], [4.591, -4.435, 1.258], [1.009, -3.896, -3.27], [0.288, -5.506, -0.424]],
 "forces": [[0.1019, 0.0127, -0.1056], [-0.1239, -0.0508, 0.1472], [-0.0047, -0.0386, -0.0477], [0.0393, 0.0475, -0.0594], [0.006, 0.0539, -0.063], [-0.0207, -0.0461, 0.0688], [-0.0368, 0.0848, 0.0145], [0.0474, -0.0322, 0.0671], [-0.0194, -0.0138, 0.1158], [-0.0863, -0.1074, -0.0074], [-0.1235, 0.112, 0.0048], [0.1294, 0.0882, -0.1767], [0.024, 0.0356, 0.0047], [-0.02, 0.0029, 0.0578], [-0.012, -0.0017, -0.0118], [0.0327, -0.0462, 0.0447], [0.0209, -0.0348, -0.0705], [-0.0325, 0.0292, -0.0557], [0.0281, 0.007, -0.072], [0.0384, 0.0336, 0.0506], [0.0246, 0.0542, -0.091], [0.0381, -0.0222, -0.0489], [0.0416, -0.0543, 0.1101], [-0.0165, -0.006, 0.064], [-0.076, -0.1075, 0.0596]],
 "work": [[0.0363], [0.0138], [0.0055], [0.0029], [0.0084], [0.0033], [0.0052], [0.0051], [0.0045], [0.0111], [0.0328], [0.036], [0.0042], [0.0098], [0.0031], [0.0058], [0.0174], [0.0], [0.019], [-0.0015], [0.0219], [-0.0064], [0.0134], [0.0025], [0.0055]]}

Sum of the work: 0.2595 hartree. Energy above the relaxed shape: 0.2832 hartree